Computed isomers of C16H20OS (isolated molecules, 298.15 K, machine-learned potential, ±1.2 kJ/mol)

isomer: relative enthalpy (kJ/mol)
C=Cc1ccccc1S[C@H]1CO[C@@H]2CCCC[C@H]21: 7.3
C=Cc1ccccc1S[C@H]1CO[C@@H]2CCCC[C@@H]21: 0.0
C=Cc1ccccc1S[C@H]1CO[C@H]2CCCC[C@H]21: 3.8
C=Cc1ccccc1S[C@H]1CO[C@H]2CCCC[C@@H]21: 4.2